Isomers (computed, isolated molecules, 298.15 K, ±1.5 kJ/mol)

C15H18

isomer,relative enthalpy (kJ/mol)
CC#C[C@H]1CC[C@@H](Cc2ccccc2)C1,0.0
CC#C[C@H]1CC[C@H](Cc2ccccc2)C1,1.4

C6H12FNO2

isomer,relative enthalpy (kJ/mol)
CC(C)(C)N(CF)C(=O)O,0.0
CC(C)CNC(=O)OCF,12.7
CC(C)(C)N[C@H](F)C(=O)O,22.1
C[C@H](CN)OC(=O)CCF,58.8
CC(=O)O[C@H](CF)CCN,60.3
CC(=O)CC[C@](N)(O)CF,64.9
CC(=O)O[C@H](F)CN(C)C,90.7
CN(C)COC(=O)CCF,102.4
CN(C)CC(=O)OCCF,131.1
CN(C)[C@H](O)CC(=O)CF,148.4
COCCOC(=N)CCF,179.9
COC/N=C(\CCF)OC,201.6